Reaction enthalpies from bond strengths, calculated (isolated molecules, 298.15 K, bond dissociation enthalpies in kJ/mol, ±2 kJ/mol):

C=CC(O)C1CCC1 + bromine, BrBr -> OC(C=CBr)C1CCC1 + hydrogen bromide, Br; broken C-H in C=CC(O)C1CCC1 466.7, Br-Br in bromine, BrBr 192.5; formed C-Br in OC(C=CBr)C1CCC1 338.5, H-Br in hydrogen bromide, Br 364.7; ΔH 659.2 - 703.2 = -44.0 kJ/mol

COc1ccc(S)cn1 + hydrogen chloride, Cl -> chloromethane, CCl + Oc1ccc(S)cn1; broken C-O in COc1ccc(S)cn1 289.9, Cl-H in hydrogen chloride, Cl 431.1; formed C-Cl in chloromethane, CCl 349.7, O-H in Oc1ccc(S)cn1 387.1; ΔH 721.0 - 736.8 = -15.8 kJ/mol